Conformers (computed, gas phase, atoms numbered as in the SMILES, hydrogens last, ±0.004 eV)

CC(=O)NCC(=O)O/N=C/c1ccc(F)cc1:

conformer: shape, relative energy (eV)
1: C1-C2-N4-C5 178°; C2-N4-C5-C6 -179°; N4-C5-C6-O7 0°; C5-C6-O8-N9 0°; C6-O8-N9-C10 180°, 0.000
2: C1-C2-N4-C5 -180°; C2-N4-C5-C6 180°; N4-C5-C6-O7 0°; C5-C6-O8-N9 -180°; C6-O8-N9-C10 -180°, 0.017

CC(=O)NCC(=O)O/N=C\c1ccc(F)cc1:

1: C1-C2-N4-C5 178°; C2-N4-C5-C6 -178°; N4-C5-C6-O7 0°; C5-C6-O8-N9 0°; C6-O8-N9-C10 180°, 0.000
2: C1-C2-N4-C5 173°; C2-N4-C5-C6 -93°; N4-C5-C6-O7 -154°; C5-C6-O8-N9 -176°; C6-O8-N9-C10 -168°, 0.049
3: C1-C2-N4-C5 -178°; C2-N4-C5-C6 178°; N4-C5-C6-O7 1°; C5-C6-O8-N9 -179°; C6-O8-N9-C10 -177°, 0.053
4: C1-C2-N4-C5 168°; C2-N4-C5-C6 -91°; N4-C5-C6-O7 -17°; C5-C6-O8-N9 170°; C6-O8-N9-C10 169°, 0.094

CC(=O)N/N=C/C=C/B(O)O:

1: C1-C2-N4-N5 -1°; C2-N4-N5-C6 -179°; N5-C6-C7-C8 -179°; C7-C8-B9-O10 -179°; C8-B9-O10-H19 0°, 0.000
2: C1-C2-N4-N5 -1°; C2-N4-N5-C6 -180°; N5-C6-C7-C8 180°; C7-C8-B9-O10 177°; C8-B9-O10-H19 -180°, 0.011
3: C1-C2-N4-N5 0°; C2-N4-N5-C6 -180°; N5-C6-C7-C8 -179°; C7-C8-B9-O10 -179°; C8-B9-O10-H19 179°, 0.092